Calculated electron affinities of radicals (isolated molecules, 298.15 K, ±0.5 kcal/mol)

radical	anion	electron affinity (kcal/mol)
[O]CCC1=NOCC1	[O-]CCC1=NOCC1	55.2
[C]#CCc1ccccc1	[C-]#CCc1ccccc1	68.3